# Calculated electron affinities of radicals (isolated molecules, 298.15 K, from a machine-learned potential, ±0.5 kcal/mol)

{"radical": "[CH2]C(=O)NCCC(C)C(C)(C)C", "anion": "[CH2-]C(=O)NCCC(C)C(C)(C)C", "electron_affinity_kcal_per_mol": 35.1}
{"radical": "CC(=O)[N]CCC(C)C(C)(C)C", "anion": "CC(=O)[N-]CCC(C)C(C)(C)C", "electron_affinity_kcal_per_mol": 62.7}
{"radical": "COC(=O)[C]1COC(Br)C1", "anion": "COC(=O)[C-]1COC(Br)C1", "electron_affinity_kcal_per_mol": 45.5}
{"radical": "[O]S(=O)(=O)OCB(O)O", "anion": "O=S(=O)([O-])OCB(O)O", "electron_affinity_kcal_per_mol": 118.9}
{"radical": "[O]B(O)COS(=O)(=O)O", "anion": "O=S(=O)(O)OCB([O-])O", "electron_affinity_kcal_per_mol": 84.3}
{"radical": "[CH2]C(=O)Nc1ccc2c(C(F)(F)F)c[nH]c2c1", "anion": "[CH2-]C(=O)Nc1ccc2c(C(F)(F)F)c[nH]c2c1", "electron_affinity_kcal_per_mol": 45.9}
{"radical": "CC(=O)[N]c1ccc2c(C(F)(F)F)c[nH]c2c1", "anion": "CC(=O)[N-]c1ccc2c(C(F)(F)F)c[nH]c2c1", "electron_affinity_kcal_per_mol": 64.9}
{"radical": "CC(=O)Nc1ccc2c(c1)[N]C=C2C(F)(F)F", "anion": "CC(=O)Nc1ccc2c(C(F)(F)F)c[n-]c2c1", "electron_affinity_kcal_per_mol": 75.3}
{"radical": "C[SiH2]C[NH]", "anion": "C[SiH2]C[NH-]", "electron_affinity_kcal_per_mol": 18.9}
{"radical": "C[Si](C)(C)C=C[O]", "anion": "C[Si](C)(C)C=C[O-]", "electron_affinity_kcal_per_mol": 52.3}